Calculated conformers of COC(=O)[C@H]1C[C@H](OC)[C@](C(=O)C[C@@H]2CCCCO2)([N+](=O)[O-])C1 (isolated molecules, atoms numbered as in the SMILES, hydrogens last, ±0.1 kcal/mol)

conformer: shape | energy above the lowest (kcal/mol)
1: C1-O2-C3-O4 -2°; O2-C3-C5-C6 176°; C6-C7-O8-C9 155°; C7-C10-C11-O12 8°; C10-C11-C13-C14 -126°; C13 on C14 equatorial | 0.00
2: C1-O2-C3-O4 1°; O2-C3-C5-C6 83°; C6-C7-O8-C9 87°; C7-C10-C11-O12 16°; C10-C11-C13-C14 -126° | 5.83
3: C1-O2-C3-O4 4°; O2-C3-C5-C6 -47°; C6-C7-O8-C9 89°; C7-C10-C11-O12 158°; C10-C11-C13-C14 -169°; C13 on C14 equatorial | 6.64
4: C1-O2-C3-O4 1°; O2-C3-C5-C6 -62°; C6-C7-O8-C9 85°; C7-C10-C11-O12 16°; C10-C11-C13-C14 -127° | 7.78
5: C1-O2-C3-O4 1°; O2-C3-C5-C6 86°; C6-C7-O8-C9 162°; C7-C10-C11-O12 8°; C10-C11-C13-C14 158° | 8.02